# Calculated conformers of C=CCC(=O)N(C)CN (isolated molecules, atoms numbered as in the SMILES, hydrogens last, ±0.4 kJ/mol)

conformer,shape,energy above the lowest (kJ/mol)
1,C1-C2-C3-C4 128°; C2-C3-C4-O5 88°; C3-C4-N6-C7 10°; C4-N6-C8-N9 -75°; N6-C8-N9-H20 62°,0.00
2,C1-C2-C3-C4 -130°; C2-C3-C4-O5 -100°; C3-C4-N6-C7 12°; C4-N6-C8-N9 -71°; N6-C8-N9-H20 62°,0.19
3,C1-C2-C3-C4 4°; C2-C3-C4-O5 -96°; C3-C4-N6-C7 -4°; C4-N6-C8-N9 74°; N6-C8-N9-H20 -62°,1.15
4,C1-C2-C3-C4 -130°; C2-C3-C4-O5 -92°; C3-C4-N6-C7 178°; C4-N6-C8-N9 95°; N6-C8-N9-H20 61°,2.62
5,C1-C2-C3-C4 -130°; C2-C3-C4-O5 -4°; C3-C4-N6-C7 -176°; C4-N6-C8-N9 -90°; N6-C8-N9-H20 58°,4.28